**Electron affinities of radicals (computed, gas phase, 298.15 K, machine-learned potential, ±1.9 kJ/mol)**

radical,anion,electron affinity (kJ/mol)
CC([S])CC[N+](=O)[O-],CC([S-])CC[N+](=O)[O-],253.5